Computed proton affinities (isolated molecules, 298.15 K, ±2 kJ/mol):

CC(CCC#N)C1CC1:

ion formed,atom,proton affinity (kJ/mol)
CC(CCC#[NH+])C1CC1,N,808

CC(CCC#N)N(C)C:

ion formed,atom,proton affinity (kJ/mol)
CC(CCC#N)[NH+](C)C,N,964

CC(CCC#N)N=[N+]=[N-]:

ion formed,atom,proton affinity (kJ/mol)
CC(CCC#[NH+])N=[N+]=[N-],N,810

CC(CCC=O)C1CC1:

ion formed,atom,proton affinity (kJ/mol)
CC(CCC=[OH+])C1CC1,O,805

CC(CCCN)C(=O)O:

ion formed,atom,proton affinity (kJ/mol)
CC(CCC[NH3+])C(=O)O,N,973

CC(CCCN)C(N)=O:

ion formed,atom,proton affinity (kJ/mol)
CC(CCC[NH3+])C(N)=O,N,997
CC(CCCN)C(N)=[OH+],O,931

CC(CCCN)C1CC1:

ion formed,atom,proton affinity (kJ/mol)
CC(CCC[NH3+])C1CC1,N,940

CC(CCCN)N(C)C:

ion formed,atom,proton affinity (kJ/mol)
CC(CCCN)[NH+](C)C,N,1037

CC(CCCN)ON=O:

ion formed,atom,proton affinity (kJ/mol)
CC(CCC[NH3+])ON=O,N,945

CC(CCCN)[N+](=O)[O-]:

ion formed,atom,proton affinity (kJ/mol)
CC(CCC[NH3+])[N+](=O)[O-],N,937

CC(CCCO)C1CC1:

ion formed,atom,proton affinity (kJ/mol)
CC(CCC[OH2+])C1CC1,O,832

CC(CCCO)N(C)C:

ion formed,atom,proton affinity (kJ/mol)
CC(CCCO)[NH+](C)C,N,1002